Computed positions (Å), a relaxed molecule. Atoms in the order of the SMILES, hydrogens last

18
C8H9Cl
C 1.841 -0.919 -2.871
C 0.713 -0.842 -2.457
C -0.644 -0.725 -1.922
C -0.642 -0.191 -0.527
C -1.142 -0.619 0.640
C -0.638 0.587 1.414
C 0.389 0.273 2.472
Cl 1.123 1.777 3.110
C -0.057 1.079 0.052
H 2.834 -0.992 -3.243
H -1.219 -0.055 -2.568
H -1.137 -1.697 -1.945
H -1.702 -1.496 0.935
H -1.415 1.234 1.821
H -0.048 -0.245 3.322
H 1.200 -0.324 2.061
H 1.030 1.149 0.028
H -0.485 2.009 -0.321

Bonds of each atom but hydrogen, with their lengths:
C1: C2 1.204, H10 1.063
C2: C1 1.204, C3 1.463
C3: C2 1.463, C4 1.494, H11 1.094, H12 1.090
C4: C3 1.494, C5 1.340, C9 1.513
C5: C4 1.340, C6 1.519, H13 1.082
C6: C5 1.519, C7 1.508, C9 1.560, H14 1.090
C7: C6 1.508, Cl8 1.791, H15 1.087, H16 1.088
Cl8: C7 1.791
C9: C4 1.513, C6 1.560, H17 1.090, H18 1.090

Double bond: C4=C5
Triple bond: C1#C2

C6 [C@@H]: H14, C7, C9 clockwise seen from C5

SMILES: C#CCC1=C[C@@H](CCl)C1